Reaction energies (computed, isolated molecules, 298.15 K, from a machine-learned potential, ±3 kJ/mol)

reaction: type | heat of reaction (kJ/mol)
CC(=O)c1nc(C(C)(C)C)cs1 + C -> CC(=O)c1nc(C)cs1 + CC(C)C: exchange of groups with methane | 21
CC(=O)c1nc(C(C)(C)C)cs1 + CN -> CN=C(C)c1nc(C(C)(C)C)cs1 + O: imine formation with methylamine | -1
CC(=O)c1nc(C(C)(C)C)cs1 + O[N+](=O)[O-] -> CC(=O)c1nc(C(C)(C)C)c([N+](=O)[O-])s1 + O: nitration of the aromatic ring with nitric acid | -78
CC(=O)c1nc(C(C)(C)C)cs1 + [H][H] -> CC(O)c1nc(C(C)(C)C)cs1: hydrogenation of the C=O bond | -55
CC(=O)c1nc(C(F)(F)F)cs1 + C#N -> CC(O)(C#N)c1nc(C(F)(F)F)cs1: addition of hydrogen cyanide to the carbonyl group | -27
CC(=O)c1nc(C(F)(F)F)cs1 + CO -> COC(C)(O)c1nc(C(F)(F)F)cs1: addition of methanol to the carbonyl group | -34
CC(=O)c1nc(C(F)(F)F)cs1 + O -> CC(O)(O)c1nc(C(F)(F)F)cs1: hydration of the carbonyl group | -14
CC(=O)c1nc(C(F)(F)F)cs1 + ClCl -> CC(=O)c1nc(C(F)(F)F)c(Cl)s1 + Cl: chlorination of the aromatic ring | -90
CC(=O)c1nc(C(N)=O)cs1 + C#N -> CC(O)(C#N)c1nc(C(N)=O)cs1: addition of hydrogen cyanide to the carbonyl group | -26
CC(=O)c1nc(C(N)=O)cs1 + NO -> CC(=NO)c1nc(C(N)=O)cs1 + O: oxime formation | -50
CC(=O)c1nc(C(N)=O)cs1 + C -> CC + NC(=O)c1csc(C=O)n1: exchange of groups with methane | 45
CC(=O)c1nc(C(N)=O)cs1 + O[N+](=O)[O-] -> CC(=O)c1nc(C(N)=O)c([N+](=O)[O-])s1 + O: nitration of the aromatic ring with nitric acid | -60
CC(=O)c1nc(C=O)cs1 + C#N -> CC(=O)c1nc(C(O)C#N)cs1: addition of hydrogen cyanide to the carbonyl group | -42
CC(=O)c1nc(C=O)cs1 + CO -> COC(O)c1csc(C(C)=O)n1: addition of methanol to the carbonyl group | -41
CC(=O)c1nc(C=O)cs1 + O[N+](=O)[O-] -> CC(=O)c1nc(C=O)c([N+](=O)[O-])s1 + O: nitration of the aromatic ring with nitric acid | -69
CC(=O)c1nc(C=O)cs1 + O -> CC(=O)c1nc(C(O)O)cs1: hydration of the carbonyl group | -20
CC(=O)c1nc(CN)cs1 + C -> CC + NCc1csc(C=O)n1: exchange of groups with methane | 45
CC(=O)c1nc(CN)cs1 + C#N -> CC(O)(C#N)c1nc(CN)cs1: addition of hydrogen cyanide to the carbonyl group | -31
CC(=O)c1nc(CN)cs1 + ClCl -> CC(=O)c1nc(CN)c(Cl)s1 + Cl: chlorination of the aromatic ring | -104
CC(=O)c1nc(CN)cs1 + ClCl -> NCc1csc(C(=O)CCl)n1 + Cl: chlorination of a saturated carbon | -99
CC(=O)c1nc(F)cs1 + O[N+](=O)[O-] -> CC(=O)c1nc(F)c([N+](=O)[O-])s1 + O: nitration of the aromatic ring with nitric acid | -81
CC(=O)c1nc(F)cs1 + ClCl -> O=C(CCl)c1nc(F)cs1 + Cl: chlorination of a saturated carbon | -97
CC(=O)c1nc(F)cs1 + CN -> CN=C(C)c1nc(F)cs1 + O: imine formation with methylamine | 6
CC(=O)c1nc(F)cs1 + NO -> CC(=NO)c1nc(F)cs1 + O: oxime formation | -46
CC(=O)c1nc(N)cs1 + O[N+](=O)[O-] -> CC(=O)c1nc(N)c([N+](=O)[O-])s1 + O: nitration of the aromatic ring with nitric acid | -125
CC(=O)c1nc(N)cs1 + C#N -> CC(O)(C#N)c1nc(N)cs1: addition of hydrogen cyanide to the carbonyl group | -30
CC(=O)c1nc(N)cs1 + CN -> CN=C(C)c1nc(N)cs1 + O: imine formation with methylamine | -8
CC(=O)c1nc(N)cs1 + ClCl -> Nc1csc(C(=O)CCl)n1 + Cl: chlorination of a saturated carbon | -100
CC(=O)c1nc(O)cs1 + C -> CC=O + Cc1nc(O)cs1: exchange of groups with methane | 40
CC(=O)c1nc(O)cs1 + O -> CC(O)(O)c1nc(O)cs1: hydration of the carbonyl group | -11
CC(=O)c1nc(O)cs1 + C#N -> CC(O)(C#N)c1nc(O)cs1: addition of hydrogen cyanide to the carbonyl group | -27
CC(=O)c1nc(O)cs1 + ClCl -> O=C(CCl)c1nc(O)cs1 + Cl: chlorination of a saturated carbon | -98